# Electron affinities of radicals, calculated (isolated molecules, 298.15 K, from a machine-learned potential, ±0.6 kcal/mol)

| radical | anion | electron affinity (kcal/mol) |
| --- | --- | --- |
| CN(C)c1ccc2c(C[NH])c[nH]c2c1 | CN(C)c1ccc2c(C[NH-])c[nH]c2c1 | 19.0 |
| CN(C)c1ccc2c(C[O])c[nH]c2c1 | CN(C)c1ccc2c(C[O-])c[nH]c2c1 | 46.7 |
| CN(C)c1ccc2c(c1)[N]C=C2CN | CN(C)c1ccc2c(CN)c[n-]c2c1 | 52.3 |
| CN(C)c1ccc2c(c1)[N]C=C2CO | CN(C)c1ccc2c(CO)c[n-]c2c1 | 55.8 |